Enthalpies of isomers, computed (isolated molecules, 298.15 K, machine-learned potential, ±0.9 kcal/mol)

C11H15ClF3N3O3S:

isomer	relative enthalpy (kcal/mol)
CCO[C@@H]1N[C@@H](Cl)C[C@@H](/N=N/[C@H]2CS2)[C@H]1C(=O)OC(F)(F)F	19.5
CN[C@@H]1CCC[C@@](Cl)(C(F)(F)F)c2nc(S(N)(=O)=O)oc2C1	0.0

C13H20N4O4S2:

isomer	relative enthalpy (kcal/mol)
O/N=C/[C@@H]1[C@@H](COc2nnsn2)C[C@@H](S)C[C@@H]1O[C@H]1CCCO1	13.2
CS(=O)(=O)[C@@H]1CC[C@@H]2C[C@@H](NS(=O)(=O)c3cnnnc3)CC[C@H]21	0.0

C12H15NO2:

isomer	relative enthalpy (kcal/mol)
COC[C@@H]1C(=O)N[C@H]1Cc1ccccc1	11.1
CC[C@@H]1NC(=O)[C@H]1c1ccc(OC)cc1	7.7
CC(C)[C@@H]1NC(=O)[C@H]1Oc1ccccc1	7.4
CC(C)[C@@H]1C(=O)N[C@H]1Oc1ccccc1	2.2
O=C1N[C@@H](CCO)[C@@H]1Cc1ccccc1	0.0